Reaction energies (computed, gas phase, 298.15 K, machine-learned potential, ±2 kJ/mol)

reaction                                                                type                           ΔH (kJ/mol)  Gibbs energy of reaction (kJ/mol)
C=C(C)C(O)(O)CBr + ammonia, N = C=C(C)C(O)(O)CN + hydrogen bromide, Br  exchange of bromine for amino  5.6          8.9